Calculated reaction energies (gas phase, 298.15 K, ±4 kJ/mol)

reaction	heat of reaction (kJ/mol)
O=CN(CB(O)O)Cc1ccccc1 + water, O -> formic acid, O=CO + OB(O)CNCc1ccccc1	47.0
O=CN(CB(O)O)Cc1ccccc1 + hydrogen peroxide, OO -> O=C(O)N(CB(O)O)Cc1ccccc1 + water, O	-340.0
O=CN(CB(O)O)Cc1ccccc1 + chlorine, ClCl -> O=CN(Cc1ccccc1)C(Cl)B(O)O + hydrogen chloride, Cl	-116.6
O=CN(CB(O)O)Cc1ccccc1 + methane, C -> CN(C=O)CB(O)O + toluene, Cc1ccccc1	19.3
O=CN(CBr)Cc1ccncc1 + chlorine, ClCl -> O=CN(CBr)Cc1ccnc(Cl)c1 + hydrogen chloride, Cl	-127.8
O=CN(CBr)Cc1ccncc1 + nitric acid, O[N+](=O)[O-] -> O=CN(CBr)Cc1ccnc([N+](=O)[O-])c1 + water, O	-116.9
O=CN(CBr)Cc1ccncc1 + hydrogen peroxide, OO -> O=C(O)N(CBr)Cc1ccncc1 + water, O	-344.6
O=CN(CBr)Cc1ccncc1 + methane, C -> CN(C=O)CBr + Cc1ccncc1	13.7
O=CN(CC(=O)O)Cc1ccc(F)cc1 + chlorine, ClCl -> O=CN(CC(=O)O)C(Cl)c1ccc(F)cc1 + hydrogen chloride, Cl	-119.3
O=CN(CC(=O)O)Cc1ccc(F)cc1 + chlorine, ClCl -> O=CN(CC(=O)O)Cc1ccc(F)cc1Cl + hydrogen chloride, Cl	-118.1
O=CN(CC(=O)O)Cc1ccc(F)cc1 + methane, C -> acetic acid, CC(=O)O + CN(C=O)Cc1ccc(F)cc1	7.8
O=CN(CC(=O)O)Cc1ccc(F)cc1 + water, O -> O=C(O)CNCc1ccc(F)cc1 + formic acid, O=CO	31.3